Computed tautomers (gas phase, 298.15 K, ±0.02 eV):

tautomer A,tautomer B,ΔH (A to B) (eV),ΔG (A to B) (eV),B at equilibrium (%)
COC(=O)COC(=O)NC[N+](=O)[O-],COC(=O)COC(O)=NC[N+](=O)[O-],0.836,0.845,<1
COC(=O)COC(=O)NC[N+](=O)[O-],COC(O)=COC(O)=NC=[N+]([O-])O,2.183,2.195,<1
COC(=O)COC(=O)NC[N+](=O)[O-],COC(O)=COC(O)=NC[N+](=O)[O-],1.957,2.003,<1
COC(=O)COC(=O)NC[N+](=O)[O-],COC(O)=COC(=O)NC[N+](=O)[O-],1.207,1.211,<1
COC(=O)COC(=O)NCc1ccccc1,COC(=O)COC(O)=NCc1ccccc1,0.842,0.852,<1
COC(=O)COC(=O)NCc1ccccc1,COC(O)=COC(=O)NCc1ccccc1,1.235,1.223,<1
COC(=O)COC(=O)NCc1ccccc1,COC(O)=COC(O)=NCc1ccccc1,2.034,2.049,<1